Proton affinities of COC(=O)c1cc2ccc(F)cc2o1, calculated (gas phase, 298.15 K, machine-learned potential, ±2 kJ/mol)

{"ion_formed": "COC(=[OH+])c1cc2ccc(F)cc2o1", "atom": "O", "proton_affinity_kj_per_mol": 856.7}
{"ion_formed": "C[OH+]C(=O)c1cc2ccc(F)cc2o1", "atom": "O", "proton_affinity_kj_per_mol": 765.5}